# Reaction thermochemistry (computed, isolated molecules, 298.15 K, ±0.7 kcal/mol)

reaction,type,reaction enthalpy (kcal/mol),Gibbs energy of reaction (kcal/mol),log10 K
CP(C)c1cncc2cccc(C#Cc3ccccn3)c12 + O[N+](=O)[O-] = CP(C)c1cnc([N+](=O)[O-])c2cccc(C#Cc3ccccn3)c12 + O,nitration of the aromatic ring with nitric acid,-26.0,-24.7,18.1
CP(C)c1cncc2cccc(C#Cc3ccccn3)c12 + O[N+](=O)[O-] = CP(C)c1cncc2cccc(C#Cc3cc([N+](=O)[O-])ccn3)c12 + O,nitration of the aromatic ring with nitric acid,-26.8,-25.0,18.3
CP(C)c1cncc2cccc(C#Cc3ccccn3)c12 + ClCl = CP(C)c1cncc2ccc(Cl)c(C#Cc3ccccn3)c12 + Cl,chlorination of the aromatic ring,-27.6,-26.9,19.7
CP(C)c1cncc2cccc(C#Cc3ccccn3)c12 + C = C#Cc1ccccn1 + Cc1cccc2cncc(P(C)C)c12,exchange of groups with methane,12.3,9.7,-7.1
CP(C)c1cncnc1 + O[N+](=O)[O-] = CP(C)c1cnc([N+](=O)[O-])nc1 + O,nitration of the aromatic ring with nitric acid,-24.7,-23.5,17.2
CP(C)c1cncnc1 + ClCl = CP(C)c1cnc(Cl)nc1 + Cl,chlorination of the aromatic ring,-30.4,-30.0,22.0
CP(C)c1cncnc1 + O[N+](=O)[O-] = CP(C)c1cncnc1[N+](=O)[O-] + O,nitration of the aromatic ring with nitric acid,-25.6,-24.2,17.7
CP(C)c1cncnc1 + ClCl = CP(CCl)c1cncnc1 + Cl,chlorination of a saturated carbon,-27.2,-26.5,19.5
CP(C)c1cnnc2cnccc12 + O[N+](=O)[O-] = CP(C)c1c([N+](=O)[O-])nnc2cnccc12 + O,nitration of the aromatic ring with nitric acid,-23.6,-21.9,16.0
CP(C)c1cnnc2cnccc12 + ClCl = CP(C)c1cnnc2c(Cl)nccc12 + Cl,chlorination of the aromatic ring,-29.5,-28.8,21.1
CP(C)c1cnnc2cnccc12 + ClCl = CP(CCl)c1cnnc2cnccc12 + Cl,chlorination of a saturated carbon,-27.3,-26.3,19.3
CP(C)c1cnnc2cnccc12 + O[N+](=O)[O-] = CP(C)c1cnnc2cnc([N+](=O)[O-])cc12 + O,nitration of the aromatic ring with nitric acid,-28.4,-26.9,19.7
CP(C)c1cnncn1 + ClCl = CP(CCl)c1cnncn1 + Cl,chlorination of a saturated carbon,-27.0,-26.3,19.2
CP(C)c1cnncn1 + O[N+](=O)[O-] = CP(C)c1cnnc([N+](=O)[O-])n1 + O,nitration of the aromatic ring with nitric acid,-23.7,-22.6,16.5
CP(C)c1cnncn1 + ClCl = CP(C)c1cnnc(Cl)n1 + Cl,chlorination of the aromatic ring,-28.8,-28.2,20.7
CP(C)c1cnncn1 + ClCl = CP(C)c1ncnnc1Cl + Cl,chlorination of the aromatic ring,-27.2,-26.5,19.4
CP(C)c1cnno1 + ClCl = CP(CCl)c1cnno1 + Cl,chlorination of a saturated carbon,-25.5,-24.9,18.2
CP(C)c1cnno1 + O[N+](=O)[O-] = CP(C)c1onnc1[N+](=O)[O-] + O,nitration of the aromatic ring with nitric acid,-22.7,-20.9,15.3
CP(C)c1cnno1 + ClCl = CP(C)c1onnc1Cl + Cl,chlorination of the aromatic ring,-24.2,-23.5,17.2
CP(C)c1cnns1 + O[N+](=O)[O-] = CP(C)c1snnc1[N+](=O)[O-] + O,nitration of the aromatic ring with nitric acid,-24.1,-22.1,16.2
CP(C)c1cnns1 + ClCl = CP(CCl)c1cnns1 + Cl,chlorination of a saturated carbon,-25.6,-24.8,18.2
CP(C)c1cnns1 + ClCl = CP(C)c1snnc1Cl + Cl,chlorination of the aromatic ring,-27.0,-26.3,19.3